Acidities (computed, isolated molecules, 298.15 K, ±2 kJ/mol)

**N#Cc1ccc(CC(=O)CCO)cc1**

{"ion_formed": "N#Cc1ccc([CH-]C(=O)CCO)cc1", "atom": "C", "deprotonation_enthalpy_kj_per_mol": 1374.6}
{"ion_formed": "N#Cc1ccc(CC(=O)[CH-]CO)cc1", "atom": "C", "deprotonation_enthalpy_kj_per_mol": 1445.9}
{"ion_formed": "N#Cc1ccc(CC(=O)CC[O-])cc1", "atom": "O", "deprotonation_enthalpy_kj_per_mol": 1483.6}

**CC(C)CCC(C)C(=O)O**

{"ion_formed": "CC(C)CCC(C)C(=O)[O-]", "atom": "O", "deprotonation_enthalpy_kj_per_mol": 1436.0}
{"ion_formed": "C[C-](CCC(C)C)C(=O)O", "atom": "C", "deprotonation_enthalpy_kj_per_mol": 1535.8}

**C=C(C)CC(=O)C(C)=O**

{"ion_formed": "C=C(C)[CH-]C(=O)C(C)=O", "atom": "C", "deprotonation_enthalpy_kj_per_mol": 1435.0}
{"ion_formed": "C=C(C)CC(=O)C([CH2-])=O", "atom": "C", "deprotonation_enthalpy_kj_per_mol": 1478.3}

**O=S(=O)(CCl)NCO**

{"ion_formed": "O=S(=O)(CCl)[N-]CO", "atom": "N", "deprotonation_enthalpy_kj_per_mol": 1404.8}
{"ion_formed": "O=S(=O)(CCl)NC[O-]", "atom": "O", "deprotonation_enthalpy_kj_per_mol": 1453.8}
{"ion_formed": "O=S(=O)([CH-]Cl)NCO", "atom": "C", "deprotonation_enthalpy_kj_per_mol": 1493.0}